Computed tautomers (gas phase, 298.15 K, machine-learned potential, ±2 kJ/mol):

{"tautomer_a": "COC(=O)CNC(=O)NCS(C)(=O)=O", "tautomer_b": "COC(O)=CNC(=O)NCS(C)(=O)=O", "delta_h_a_to_b_kj_per_mol": 96, "delta_g_a_to_b_kj_per_mol": 98}
{"tautomer_a": "COC(=O)CNC(=O)NCS(C)(=O)=O", "tautomer_b": "COC(O)=CNC(O)=NCS(C)(=O)=O", "delta_h_a_to_b_kj_per_mol": 159, "delta_g_a_to_b_kj_per_mol": 164}
{"tautomer_a": "COC(=O)CNC(=O)NCS(C)(=O)=O", "tautomer_b": "COC(=O)CN=C(O)NCS(C)(=O)=O", "delta_h_a_to_b_kj_per_mol": 61, "delta_g_a_to_b_kj_per_mol": 64}
{"tautomer_a": "COC(=O)CNC(=O)NCS(C)(=O)=O", "tautomer_b": "COC(=O)CNC(O)=NCS(C)(=O)=O", "delta_h_a_to_b_kj_per_mol": 48, "delta_g_a_to_b_kj_per_mol": 49}
{"tautomer_a": "C=CC(C=O)OC(F)(F)F", "tautomer_b": "C=CC(=CO)OC(F)(F)F", "delta_h_a_to_b_kj_per_mol": 7, "delta_g_a_to_b_kj_per_mol": 11}
{"tautomer_a": "CSN1CCOC(C(C)=O)C1", "tautomer_b": "C=C(O)C1CN(SC)CCO1", "delta_h_a_to_b_kj_per_mol": 44, "delta_g_a_to_b_kj_per_mol": 46}
{"tautomer_a": "CSN1CCOC(C(C)=O)C1", "tautomer_b": "CSN1CCOC(=C(C)O)C1", "delta_h_a_to_b_kj_per_mol": 37, "delta_g_a_to_b_kj_per_mol": 37}
{"tautomer_a": "CC(=O)OC(C)c1ccc(N)cc1", "tautomer_b": "C=C(O)OC(C)c1ccc(N)cc1", "delta_h_a_to_b_kj_per_mol": 107, "delta_g_a_to_b_kj_per_mol": 110}